Bond lengths and angles of N[C@H](c1ccc(C#Cc2nn[nH]n2)c2c1C[C@H](NO)NC2)[N+](=O)[O-] (calculated, isolated molecules, atoms numbered as in the SMILES, hydrogens last)

bond: length (Å)
N1-C2: 1.415
C2-C3: 1.511
C3:C4: 1.391
C4:C5: 1.385
C5:C6: 1.394
C6-C7: 1.427
C7#C8: 1.209
C8-C9: 1.416
C9:N10: 1.362
N10:N11: 1.304
N11:N12: 1.320
N12:N13: 1.319
C6:C14: 1.405
C14:C15: 1.397
C15-C16: 1.511
C16-C17: 1.518
C17-N18: 1.455
N18-O19: 1.436
C17-N20: 1.447
N20-C21: 1.454
C2-N22: 1.545
N22=O23: 1.218
N22-O24: 1.220
C15:C3: 1.405
N13:C9: 1.332
C21-C14: 1.515
N1-H25: 1.010
N1-H26: 1.010
C2-H27: 1.086
C4-H28: 1.081
C5-H29: 1.080
N12-H30: 1.006
C16-H31: 1.090
C16-H32: 1.093
C17-H33: 1.098
N18-H34: 1.015
O19-H35: 0.959
N20-H36: 1.015
C21-H37: 1.093
C21-H38: 1.089

angle: value (degrees)
N1-C2-C3: 111.2
N1-C2-N22: 113.4
C3-C2-N22: 107.9
C2-C3-C4: 120.5
C2-C3-C15: 118.8
C4-C3-C15: 120.6
C3-C4-C5: 120.3
C4-C5-C6: 119.7
C5-C6-C7: 119.5
C5-C6-C14: 120.5
C7-C6-C14: 120.1
C6-C7-C8: 179.7
C7-C8-C9: 179.6
C8-C9-N10: 123.9